## Calculated reaction thermochemistry (gas phase, 298.15 K, ±0.04 eV)

{"reaction": "NCc1ccc2cccc(S)c2c1 + C (methane) -> CN (methylamine) + Cc1ccc2cccc(S)c2c1", "type": "exchange of groups with methane", "reaction_enthalpy_ev": 0.178}
{"reaction": "NCc1ccc2cccc(S)c2c1 + O[N+](=O)[O-] (nitric acid) -> NCc1cc([N+](=O)[O-])c2cccc(S)c2c1 + O (water)", "type": "nitration of the aromatic ring with nitric acid", "reaction_enthalpy_ev": -1.170}
{"reaction": "NCc1ccc2cccc([N+](=O)[O-])c2c1 + ClCl (chlorine) -> NC(Cl)c1ccc2cccc([N+](=O)[O-])c2c1 + Cl (hydrogen chloride)", "type": "chlorination of a saturated carbon", "reaction_enthalpy_ev": -1.463}
{"reaction": "NCc1ccc2cccc([N+](=O)[O-])c2c1 + ClCl (chlorine) -> NCc1ccc2cccc([N+](=O)[O-])c2c1Cl + Cl (hydrogen chloride)", "type": "chlorination of the aromatic ring", "reaction_enthalpy_ev": -0.955}
{"reaction": "NCc1ccc2ccccc2c1 + O[N+](=O)[O-] (nitric acid) -> NCc1ccc2c([N+](=O)[O-])cccc2c1 + O (water)", "type": "nitration of the aromatic ring with nitric acid", "reaction_enthalpy_ev": -1.178}
{"reaction": "NCc1ccc2ccccc2c1 + O[N+](=O)[O-] (nitric acid) -> NCc1cc2ccccc2cc1[N+](=O)[O-] + O (water)", "type": "nitration of the aromatic ring with nitric acid", "reaction_enthalpy_ev": -1.245}
{"reaction": "NCc1cccc2ccc(-c3ccccc3)cc12 + ClCl (chlorine) -> NCc1ccc(Cl)c2ccc(-c3ccccc3)cc12 + Cl (hydrogen chloride)", "type": "chlorination of the aromatic ring", "reaction_enthalpy_ev": -1.275}
{"reaction": "NCc1cccc2ccc(-c3ccccc3)cc12 + ClCl (chlorine) -> NCc1cccc2c(Cl)cc(-c3ccccc3)cc12 + Cl (hydrogen chloride)", "type": "chlorination of the aromatic ring", "reaction_enthalpy_ev": -1.274}
{"reaction": "NCc1cccc2ccc(Br)cc12 + C (methane) -> CN (methylamine) + Cc1cccc2ccc(Br)cc12", "type": "exchange of groups with methane", "reaction_enthalpy_ev": 0.155}
{"reaction": "NCc1cccc2ccc(Br)cc12 + ClCl (chlorine) -> NCc1cccc2ccc(Br)c(Cl)c12 + Cl (hydrogen chloride)", "type": "chlorination of the aromatic ring", "reaction_enthalpy_ev": -0.903}
{"reaction": "NCc1cccc2ccc(C(F)(F)F)cc12 + O[N+](=O)[O-] (nitric acid) -> NCc1c([N+](=O)[O-])ccc2ccc(C(F)(F)F)cc12 + O (water)", "type": "nitration of the aromatic ring with nitric acid", "reaction_enthalpy_ev": -1.186}
{"reaction": "NCc1cccc2ccc(C(F)(F)F)cc12 + O[N+](=O)[O-] (nitric acid) -> NCc1cc([N+](=O)[O-])cc2ccc(C(F)(F)F)cc12 + O (water)", "type": "nitration of the aromatic ring with nitric acid", "reaction_enthalpy_ev": -1.305}
{"reaction": "NCc1cccc2ccc(C(N)=O)cc12 + ClCl (chlorine) -> NCc1ccc(Cl)c2ccc(C(N)=O)cc12 + Cl (hydrogen chloride)", "type": "chlorination of the aromatic ring", "reaction_enthalpy_ev": -1.255}
{"reaction": "NCc1cccc2ccc(C(N)=O)cc12 + ClCl (chlorine) -> NC(=O)c1ccc2cccc(C(N)Cl)c2c1 + Cl (hydrogen chloride)", "type": "chlorination of a saturated carbon", "reaction_enthalpy_ev": -1.409}
{"reaction": "NCc1cccc2ccc(F)cc12 + C (methane) -> CN (methylamine) + Cc1cccc2ccc(F)cc12", "type": "exchange of groups with methane", "reaction_enthalpy_ev": 0.155}
{"reaction": "NCc1cccc2ccc(F)cc12 + O[N+](=O)[O-] (nitric acid) -> NCc1cccc2ccc(F)c([N+](=O)[O-])c12 + O (water)", "type": "nitration of the aromatic ring with nitric acid", "reaction_enthalpy_ev": -0.814}